Bond strengths (computed, gas phase, 298.15 K, ±0.5 kcal/mol)

CC(=O)CC(N)(C#N)CO

bond,radicals formed,bond dissociation enthalpy (kcal/mol)
C-C,[CH3] (methyl radical) + N#CC(N)(CO)C[C]=O,86.5
C-C,C[C]=O (acetyl radical) + [CH2]C(N)(C#N)CO,86.4
C-C,[CH2]C(C)=O + N#C[C](N)CO,70.0
C-N,CC(=O)C[C](C#N)CO + [NH2] (amino radical),79.3
C-C,CC(=O)C[C](N)CO + [C]#N,111.5
C-C,CC(=O)C[C](N)C#N + [CH2]O,72.1
C-O,[CH2]C(N)(C#N)CC(C)=O + [OH] (hydroxyl radical),97.9
C-H,[CH2]C(=O)CC(N)(C#N)CO + [H] (hydrogen atom),96.6
C-H,CC(=O)[CH]C(N)(C#N)CO + [H] (hydrogen atom),95.9
N-H,CC(=O)CC([NH])(C#N)CO + [H] (hydrogen atom),104.0
C-H,CC(=O)CC(N)(C#N)[CH]O + [H] (hydrogen atom),97.1
O-H,CC(=O)CC(N)(C#N)C[O] + [H] (hydrogen atom),107.9

C#CCCCl

bond,radicals formed,bond dissociation enthalpy (kcal/mol)
C-C,[C]#C + [CH2]CCl,124.3
C-C,C#C[CH2] + [CH2]Cl,77.2
C-Cl,C#CC[CH2] + [Cl] (chlorine atom),85.2
C-H,[C]#CCCCl + [H] (hydrogen atom),133.5
C-H,C#C[CH]CCl + [H] (hydrogen atom),89.7
C-H,C#CC[CH]Cl + [H] (hydrogen atom),98.6

C=CC=CC=CC(C)C

bond,radicals formed,bond dissociation enthalpy (kcal/mol)
C-C,[CH]=C (vinyl radical) + [CH]=CC=CC(C)C,117.5
C-C,[CH]=CC=C + [CH]=CC(C)C,118.2
C-C,[CH]=CC=CC=C + C[CH]C (isopropyl radical),100.4
C-C,C=CC=CC=C[CH]C + [CH3] (methyl radical),65.8
C-H,[CH]=CC=CC=CC(C)C + [H] (hydrogen atom),111.8
C-H,C=[C]C=CC=CC(C)C + [H] (hydrogen atom),97.3
C-H,C=C[C]=CC=CC(C)C + [H] (hydrogen atom),103.7
C-H,C=CC=[C]C=CC(C)C + [H] (hydrogen atom),103.4
C-H,C=CC=C[C]=CC(C)C + [H] (hydrogen atom),97.4
C-H,C=CC=CC=[C]C(C)C + [H] (hydrogen atom),109.1
C-H,C=CC=CC=C[C](C)C + [H] (hydrogen atom),75.0
C-H,[CH2]C(C)C=CC=CC=C + [H] (hydrogen atom),101.9

C=CCNc1cccc(C)c1

bond,radicals formed,bond dissociation enthalpy (kcal/mol)
C-C,[CH]=C (vinyl radical) + [CH2]Nc1cccc(C)c1,91.4
C-N,[CH2]C=C (allyl radical) + Cc1cccc([NH])c1,58.0
C-N,C=CC[NH] + Cc1c[c]ccc1,100.7
C-C,C=CCNc1c[c]ccc1 + [CH3] (methyl radical),102.8
C-H,[CH]=CCNc1cccc(C)c1 + [H] (hydrogen atom),111.5
C-H,C=[C]CNc1cccc(C)c1 + [H] (hydrogen atom),108.0
C-H,C=C[CH]Nc1cccc(C)c1 + [H] (hydrogen atom),76.9
N-H,C=CC[N]c1cccc(C)c1 + [H] (hydrogen atom),88.9
C-H,C=CCNc1[c]ccc(C)c1 + [H] (hydrogen atom),112.8
C-H,C=CCNc1c[c]cc(C)c1 + [H] (hydrogen atom),112.2
C-H,C=CCNc1cc[c]c(C)c1 + [H] (hydrogen atom),113.6
C-H,[CH2]c1cccc(NCC=C)c1 + [H] (hydrogen atom),89.5
C-H,C=CCNc1[c]c(C)ccc1 + [H] (hydrogen atom),112.4

O=C(O)C([SiH3])NC(F)F

bond,radicals formed,bond dissociation enthalpy (kcal/mol)
C-O,O=[C]C([SiH3])NC(F)F + [OH] (hydroxyl radical),109.3
C-C,O=[C]O + FC(F)N[CH][SiH3],82.0
C-Si,O=C(O)[CH]NC(F)F + [SiH3],68.1
C-N,O=C(O)[CH][SiH3] + [NH]C(F)F,82.2
C-N,[NH]C([SiH3])C(=O)O + F[CH]F,92.0
C-F,O=C(O)C([SiH3])N[CH]F + [F] (fluorine atom),120.9
O-H,[O]C(=O)C([SiH3])NC(F)F + [H] (hydrogen atom),111.0
C-H,O=C(O)[C]([SiH3])NC(F)F + [H] (hydrogen atom),82.8
Si-H,O=C(O)C([SiH2])NC(F)F + [H] (hydrogen atom),93.0
N-H,O=C(O)C([SiH3])[N]C(F)F + [H] (hydrogen atom),100.1
C-H,O=C(O)C([SiH3])N[C](F)F + [H] (hydrogen atom),101.0

CN(C)CNC(=O)C(N)B(O)O

bond,radicals formed,bond dissociation enthalpy (kcal/mol)
C-N,[CH3] (methyl radical) + C[N]CNC(=O)C(N)B(O)O,80.3
C-N,C[N]C + [CH2]NC(=O)C(N)B(O)O,75.0
C-N,[CH2]N(C)C + [NH]C(=O)C(N)B(O)O,94.1
C-N,CN(C)C[NH] + NC([C]=O)B(O)O,102.6
C-C,CN(C)CN[C]=O + N[CH]B(O)O,77.2
C-N,CN(C)CNC(=O)[CH]B(O)O + [NH2] (amino radical),80.6
C-B,CN(C)CNC(=O)[CH]N + O[B]O,92.4
B-O,CN(C)CNC(=O)C(N)[B]O + [OH] (hydroxyl radical),152.0
C-H,[CH2]N(C)CNC(=O)C(N)B(O)O + [H] (hydrogen atom),92.8
C-H,CN(C)[CH]NC(=O)C(N)B(O)O + [H] (hydrogen atom),91.6
N-H,CN(C)C[N]C(=O)C(N)B(O)O + [H] (hydrogen atom),115.6
C-H,CN(C)CNC(=O)[C](N)B(O)O + [H] (hydrogen atom),78.6
N-H,CN(C)CNC(=O)C([NH])B(O)O + [H] (hydrogen atom),98.6
O-H,CN(C)CNC(=O)C(N)B([O])O + [H] (hydrogen atom),118.4

COC(=O)CN(C)C(=O)CN(C)C

bond,radicals formed,bond dissociation enthalpy (kcal/mol)
C-O,[CH3] (methyl radical) + CN(C)CC(=O)N(C)CC([O])=O,88.5
C-O,C[O] (methoxy radical) + CN(C)CC(=O)N(C)C[C]=O,100.6
C-C,CO[C]=O + [CH2]N(C)C(=O)CN(C)C,87.0
C-N,[CH2]C(=O)OC + C[N]C(=O)CN(C)C,87.5
C-N,COC(=O)C[N]C(=O)CN(C)C + [CH3] (methyl radical),92.5
C-N,C[N]CC(=O)OC + CN(C)C[C]=O,93.3
C-C,COC(=O)CN(C)[C]=O + [CH2]N(C)C,79.1
C-N,[CH2]C(=O)N(C)CC(=O)OC + C[N]C,77.1
C-N,C[N]CC(=O)N(C)CC(=O)OC + [CH3] (methyl radical),79.9
C-H,[CH2]OC(=O)CN(C)C(=O)CN(C)C + [H] (hydrogen atom),99.3
C-H,COC(=O)[CH]N(C)C(=O)CN(C)C + [H] (hydrogen atom),88.0
C-H,[CH2]N(CC(=O)OC)C(=O)CN(C)C + [H] (hydrogen atom),94.3
C-H,COC(=O)CN(C)C(=O)[CH]N(C)C + [H] (hydrogen atom),85.9
C-H,[CH2]N(C)CC(=O)N(C)CC(=O)OC + [H] (hydrogen atom),93.0

CCCOc1cccc(Cl)c1

bond,radicals formed,bond dissociation enthalpy (kcal/mol)
C-C,[CH3] (methyl radical) + [CH2]COc1cccc(Cl)c1,90.9
C-C,[CH2]C (ethyl radical) + [CH2]Oc1cccc(Cl)c1,88.3
C-O,[CH2]CC + [O]c1cccc(Cl)c1,68.8
C-O,CCC[O] + Clc1c[c]ccc1,102.3
C-Cl,CCCOc1c[c]ccc1 + [Cl] (chlorine atom),96.8
C-H,[CH2]CCOc1cccc(Cl)c1 + [H] (hydrogen atom),101.7
C-H,C[CH]COc1cccc(Cl)c1 + [H] (hydrogen atom),100.1
C-H,CC[CH]Oc1cccc(Cl)c1 + [H] (hydrogen atom),96.8
C-H,CCCOc1[c]ccc(Cl)c1 + [H] (hydrogen atom),113.4
C-H,CCCOc1c[c]cc(Cl)c1 + [H] (hydrogen atom),112.8
C-H,CCCOc1cc[c]c(Cl)c1 + [H] (hydrogen atom),115.5
C-H,CCCOc1[c]c(Cl)ccc1 + [H] (hydrogen atom),114.4